## Calculated tautomers (gas phase, 298.15 K, ±2 kJ/mol)

| tautomer A | tautomer B | ΔH (A to B) (kJ/mol) | ΔG (A to B) (kJ/mol) |
| --- | --- | --- | --- |
| Nc1ccc(C=C=[N+]([O-])O)cc1 | Nc1ccc(C=C[N+](=O)[O-])cc1 | -161.7 | -158.3 |